# Bonds broken and formed (calculated, gas phase, 298.15 K, bond dissociation enthalpies in kJ/mol, machine-learned potential, ±2 kJ/mol)

CC(=O)Oc1cccc(CCS(C)(=O)=O)c1 + O -> CC(=O)O + CS(=O)(=O)CCc1cccc(O)c1; broken C-O in CC(=O)Oc1cccc(CCS(C)(=O)=O)c1 328, O-H in O 496; formed C-O in CC(=O)O 457, O-H in CS(=O)(=O)CCc1cccc(O)c1 372; ΔH 824 - 829 = -5 kJ/mol

N#CC(N)CB(O)O + C -> CCB(O)O + N#CCN; broken C-C in N#CC(N)CB(O)O 295, C-H in C 438; formed C-C in CCB(O)O 353, C-H in N#CCN 351; ΔH 733 - 704 = 29 kJ/mol

C=CC(CO)NC(=O)c1ccccc1 + [H][H] -> NC(=O)c1ccccc1 + C=CCCO; broken N-C in C=CC(CO)NC(=O)c1ccccc1 349, H-H in [H][H] 435; formed N-H in NC(=O)c1ccccc1 462, C-H in C=CCCO 366; ΔH 784 - 828 = -44 kJ/mol